Acidities, calculated (gas phase, 298.15 K, from a machine-learned potential, ±0.02 eV)

CC1CC(c2ccccc2)C(=O)O1:

ion formed: atom | deprotonation enthalpy (eV)
CC1C[C-](c2ccccc2)C(=O)O1: C | 15.129

CCC1CC(C#N)C(=O)O1:

CCC1C[C-](C#N)C(=O)O1: C | 14.651

CCC1CC(C#N)OC1=O:

CC[C-]1CC(C#N)OC1=O: C | 15.385
CCC1C[C-](C#N)OC1=O: C | 15.685

CCC1CC(C(=O)O)C(=O)O1:

CCC1C[C-](C(=O)O)C(=O)O1: C | 14.475
CCC1CC(C(=O)[O-])C(=O)O1: O | 14.518

CCC1CC(C(=O)O)OC1=O:

CCC1CC(C(=O)[O-])OC1=O: O | 14.328
CC[C-]1CC(C(=O)O)OC1=O: C | 15.266
CCC1C[C-](C(=O)O)OC1=O: C | 15.611

CCC1CC(C(=O)OC)C(=O)O1:

CCC1C[C-](C(=O)OC)C(=O)O1: C | 14.981

CCC1CC(C(=O)OC)OC1=O:

CCC1C[C-](C(=O)OC)OC1=O: C | 15.760
CC[C-]1CC(C(=O)OC)OC1=O: C | 15.785

CCC1CC(C(C)(C)C)C(=O)O1:

CCC1C[C-](C(C)(C)C)C(=O)O1: C | 15.905

CCC1CC(C(C)(C)C)OC1=O:

CC[C-]1CC(C(C)(C)C)OC1=O: C | 15.920

CCC1CC(C(C)=O)C(=O)O1:

CCC1C[C-](C(C)=O)C(=O)O1: C | 14.735
[CH2-]C(=O)C1CC(CC)OC1=O: C | 15.493

CCC1CC(C(C)C)C(=O)O1:

CCC1C[C-](C(C)C)C(=O)O1: C | 15.957

CCC1CC(C(C)C)OC1=O:

CC[C-]1CC(C(C)C)OC1=O: C | 15.946